Reaction enthalpies from bond strengths (calculated, gas phase, 298.15 K, bond dissociation enthalpies in kJ/mol, ±2 kJ/mol)

CC1CCCCC1C + hydrogen chloride, Cl -> CC1CCCC(Cl)C1C + hydrogen, [H][H]: ΔH 51.1 kJ/mol
  broken: C-H in CC1CCCCC1C 414.5, Cl-H in hydrogen chloride, Cl 431.1
  formed: C-Cl in CC1CCCC(Cl)C1C 359.1, H-H in hydrogen, [H][H] 435.4